# Isomers, calculated (gas phase, 298.15 K)

## C11H22N2O2S (±0.3 kcal/mol)

isomer,relative enthalpy (kcal/mol)
C[C@H]1CCCC[C@@H]1NS(=O)(=O)[C@H]1CCCN1,0.0
C[C@H]1CCCC[C@@H]1NS(=O)(=O)[C@@H]1CCCN1,0.2
C[C@H]1CCCC[C@H]1NS(=O)(=O)[C@@H]1CCCN1,1.0
C[C@H]1CCCC[C@H]1NS(=O)(=O)[C@H]1CCCN1,1.4

## C4H9N5 (±0.4 kcal/mol)

isomer,relative enthalpy (kcal/mol)
NCc1ncnn1CN,0.0
CN[C@H](N)c1ncn[nH]1,0.8
CN(C)Cn1ncnn1,31.8
CN(C)Cc1nn[nH]n1,32.4

## C12H18O (±0.2 kcal/mol)

isomer,relative enthalpy (kcal/mol)
C=CO[C@H](/C=C/C(=C)C)C1CCC1,0.0
C=CO[C@H](/C=C\C(=C)C)C1CCC1,4.9

## C10H8Cl2O (±0.2 kcal/mol)

isomer,relative enthalpy (kcal/mol)
O=C(/C=C/c1ccc(Cl)cc1)CCl,0.0
O=C(/C=C\c1ccc(Cl)cc1)CCl,5.2

## C10H12OS (±0.5 kcal/mol)

isomer,relative enthalpy (kcal/mol)
C=C(C)c1ccc(CC(C)=O)s1,0.0
O[C@H](c1ccccc1)C1CSC1,3.9
CO[C@H]1CCC=C1c1cccs1,11.5
C=C[C@H](C#CC)S/C=C\[C@@H]1CO1,85.0

## C17H23NO2 (±0.3 kcal/mol)

isomer,relative enthalpy (kcal/mol)
O=Cc1cccc(O[C@H]2CCC[C@H]3CNC[C@@H]3CC2)c1,0.0
O=Cc1cccc(O[C@H]2CCC[C@@H]3CNC[C@H]3CC2)c1,0.4
O=Cc1cccc(O[C@H]2CCC[C@@H]3CNC[C@@H]3CC2)c1,1.3
O=Cc1cccc(O[C@H]2CCC[C@H]3CNC[C@H]3CC2)c1,2.9

## C22H28 (±0.3 kcal/mol)

isomer,relative enthalpy (kcal/mol)
c1ccc2c(CCC[C@]34CCCC[C@H]3CCC4)cccc2c1,0.0
c1ccc2c(CCC[C@]34CCCC[C@@H]3CCC4)cccc2c1,1.8

## C10H13FS (±0.5 kcal/mol)

isomer,relative enthalpy (kcal/mol)
F[C@@H]1CC[C@@H](c2cccs2)CC1,0.0
CC(C)(C)c1cc(F)cc(S)c1,0.7
Cc1ccc(CSCCF)cc1,5.0
CSCCCc1ccc(F)cc1,5.6